Computed tautomeric equilibria (isolated molecules, 298.15 K, machine-learned potential, ±0.018 eV)

{"tautomer_a": "C=C(O)c1ccc(F)s1", "tautomer_b": "CC(=O)c1ccc(F)s1", "delta_h_a_to_b_ev": -0.595, "delta_g_a_to_b_ev": -0.612}
{"tautomer_a": "CC(=O)C1C=CC(=N)S1", "tautomer_b": "CC(=O)c1ccc(N)s1", "delta_h_a_to_b_ev": -0.509, "delta_g_a_to_b_ev": -0.519}
{"tautomer_a": "CC(=O)C1=CCC(=N)S1", "tautomer_b": "CC(=O)c1ccc(N)s1", "delta_h_a_to_b_ev": -0.510, "delta_g_a_to_b_ev": -0.508}
{"tautomer_a": "C=C(O)C1C=CC(=N)S1", "tautomer_b": "CC(=O)c1ccc(N)s1", "delta_h_a_to_b_ev": -0.970, "delta_g_a_to_b_ev": -1.004}
{"tautomer_a": "C=C(O)C1=CCC(=N)S1", "tautomer_b": "CC(=O)c1ccc(N)s1", "delta_h_a_to_b_ev": -0.977, "delta_g_a_to_b_ev": -0.995}
{"tautomer_a": "CC(C)c1ccc(C(=N)O)s1", "tautomer_b": "CC(C)c1ccc(C(N)=O)s1", "delta_h_a_to_b_ev": -0.485, "delta_g_a_to_b_ev": -0.498}
{"tautomer_a": "CC(C)=C1C=CC(C(N)=O)S1", "tautomer_b": "CC(C)c1ccc(C(N)=O)s1", "delta_h_a_to_b_ev": -0.588, "delta_g_a_to_b_ev": -0.556}
{"tautomer_a": "CC(C)=C1C=CC(C(=N)O)S1", "tautomer_b": "CC(C)c1ccc(C(N)=O)s1", "delta_h_a_to_b_ev": -1.126, "delta_g_a_to_b_ev": -1.105}
{"tautomer_a": "CC(C)=c1ccc(=C(N)O)s1", "tautomer_b": "CC(C)c1ccc(C(N)=O)s1", "delta_h_a_to_b_ev": -1.342, "delta_g_a_to_b_ev": -1.281}